A relaxed molecule, calculated positions (Å). Atoms in the order of the SMILES, hydrogens last

atom x y z
N1 -1.866 -0.177 0.967
C2 -1.055 1.003 0.668
C3 0.205 0.628 -0.079
C4 0.152 -0.283 -1.332
C5 1.483 -0.921 -0.863
C6 1.135 -0.419 0.540
Cl7 2.452 0.161 1.586
H8 -2.383 -0.468 0.148
H9 -2.552 0.039 1.676
H10 -1.598 1.768 0.102
H11 -0.763 1.456 1.617
H12 0.781 1.525 -0.311
H13 0.143 0.204 -2.304
H14 -0.666 -1.000 -1.273
H15 1.625 -1.990 -0.992
H16 2.339 -0.380 -1.262
H17 0.567 -1.147 1.112

SMILES: NC[C@@H]1CC[C@H]1Cl